# Conformers (computed, gas phase, atoms numbered as in the SMILES, hydrogens last, machine-learned potential, ±0.1 kcal/mol)

## CP(C)c1cc(C2CC2)n[nH]1

conformer	shape	ΔE (kcal/mol)
1	C1-P2-C4-C5 -47°; C5-C6-C7-C8 -149°	0.00
2	C1-P2-C4-C5 62°; C5-C6-C7-C8 -136°	0.09
3	C1-P2-C4-C5 -149°; C5-C6-C7-C8 -155°	1.21
4	C1-P2-C4-C5 -103°; C5-C6-C7-C8 -143°	1.24

## CP(C)c1cc([C@H]2CO2)[nH]n1

conformer	shape	ΔE (kcal/mol)
1	C1-P2-C4-C5 134°; C5-C6-C7-C8 121°	0.00
2	C1-P2-C4-C5 118°; C5-C6-C7-C8 119°	0.03
3	C1-P2-C4-C5 -44°; C5-C6-C7-C8 120°	0.99
4	C1-P2-C4-C5 -147°; C5-C6-C7-C8 -48°	2.23
5	C1-P2-C4-C5 -158°; C5-C6-C7-C8 -50°	2.30